# Bond lengths and angles (computed, isolated molecules, atoms numbered as in the SMILES, hydrogens last)

## C=CC[C@]1(OC)S[C@H](C(F)(F)F)[C@@](C)(Br)C[C@@H]1S(C)(=O)=O

bond,length (Å)
C1=C2,1.332
C2-C3,1.498
C3-C4,1.534
C4-O5,1.411
O5-C6,1.416
C4-S7,1.852
S7-C8,1.819
C8-C9,1.523
C9-F10,1.337
C9-F11,1.333
C9-F12,1.337
C8-C13,1.542
C13-C14,1.517
C13-Br15,1.979
C13-C16,1.534
C16-C17,1.527
C17-S18,1.806
S18-C19,1.764
S18=O20,1.434
S18=O21,1.434
C17-C4,1.544
C1-H22,1.082
C1-H23,1.080
C2-H24,1.083
C3-H25,1.090
C3-H26,1.089
C6-H27,1.086
C6-H28,1.091
C6-H29,1.094
C8-H30,1.088
C14-H31,1.086
C14-H32,1.091
C14-H33,1.088
C16-H34,1.088
C16-H35,1.091
C17-H36,1.093
C19-H37,1.088
C19-H38,1.084
C19-H39,1.087

angle,value (degrees)
C1-C2-C3,123.5
C2-C3-C4,112.1
C3-C4-O5,104.7
C3-C4-S7,104.6
C3-C4-C17,114.8
O5-C4-S7,113.1
O5-C4-C17,111.1
S7-C4-C17,108.4
C4-O5-C6,117.8
C4-S7-C8,99.2
S7-C8-C9,107.2
S7-C8-C13,110.6
C9-C8-C13,116.3
C8-C9-F10,112.6

## C=CC[C@]1(SC)O[C@H](S)CC[C@H]1CCc1ccccc1

bond,length (Å)
C1=C2,1.331
C2-C3,1.496
C3-C4,1.532
C4-S5,1.850
S5-C6,1.807
C4-O7,1.418
O7-C8,1.415
C8-S9,1.818
C8-C10,1.510
C10-C11,1.523
C11-C12,1.529
C12-C13,1.530
C13-C14,1.532
C14-C15,1.504
C15:C16,1.395
C16:C17,1.391
C17:C18,1.391
C18:C19,1.391
C19:C20,1.391
C12-C4,1.546
C20:C15,1.394
C1-H21,1.080
C1-H22,1.082
C2-H23,1.084
C3-H24,1.093
C3-H25,1.090
C6-H26,1.085
C6-H27,1.088
C6-H28,1.087
C8-H29,1.093
S9-H30,1.338
C10-H31,1.092
C10-H32,1.091
C11-H33,1.090
C11-H34,1.093
C12-H35,1.097
C13-H36,1.093
C13-H37,1.091
C14-H38,1.091
C14-H39,1.093
C16-H40,1.083
C17-H41,1.081
C18-H42,1.081
C19-H43,1.081
C20-H44,1.083

angle,value (degrees)
C1-C2-C3,123.9
C2-C3-C4,115.7
C3-C4-S5,113.1
C3-C4-O7,104.1
C3-C4-C12,110.0
S5-C4-O7,111.3
S5-C4-C12,107.5
O7-C4-C12,110.9
C4-S5-C6,102.4
C4-O7-C8,115.8
O7-C8-S9,102.6
O7-C8-C10,110.5
S9-C8-C10,114.4
C8-C10-C11,108.4

## C=CC[C@@H]1[C@H](OC(=O)c2ccc(C(=O)OC)cc2)CNC[C@H]1C=C

bond,length (Å)
C1=C2,1.333
C2-C3,1.498
C3-C4,1.533
C4-C5,1.524
C5-O6,1.443
O6-C7,1.339
C7=O8,1.208
C7-C9,1.490
C9:C10,1.394
C10:C11,1.388
C11:C12,1.394
C12-C13,1.488
C13=O14,1.206
C13-O15,1.341
O15-C16,1.432
C12:C17,1.394
C17:C18,1.386
C5-C19,1.517
C19-N20,1.452
N20-C21,1.454
C21-C22,1.529
C22-C23,1.497
C23=C24,1.332
C22-C4,1.538
C18:C9,1.394
C1-H25,1.083
C1-H26,1.080
C2-H27,1.085
C3-H28,1.093
C3-H29,1.090
C4-H30,1.097
C5-H31,1.089
C10-H32,1.079
C11-H33,1.079
C16-H34,1.084
C16-H35,1.087
C16-H36,1.087
C17-H37,1.080
C18-H38,1.080
C19-H39,1.088
C19-H40,1.102
N20-H41,1.010
C21-H42,1.089
C21-H43,1.103
C22-H44,1.093
C23-H45,1.087
C24-H46,1.080
C24-H47,1.082

angle,value (degrees)
C1-C2-C3,123.9
C2-C3-C4,113.4
C3-C4-C5,112.2
C3-C4-C22,111.8
C5-C4-C22,111.2
C4-C5-O6,106.8
C4-C5-C19,112.0
O6-C5-C19,110.2
C5-O6-C7,116.2
O6-C7-O8,124.2
O6-C7-C9,111.9
O8-C7-C9,123.9
C7-C9-C10,121.8
C7-C9-C18,117.9

## C=CC[C@H]1C[C@H]2O[C@H](C(F)(F)F)[C@H](NC)C[C@H]2[C@H]1Cl

bond,length (Å)
C1=C2,1.332
C2-C3,1.497
C3-C4,1.523
C4-C5,1.531
C5-C6,1.528
C6-O7,1.429
O7-C8,1.408
C8-C9,1.523
C9-F10,1.346
C9-F11,1.332
C9-F12,1.336
C8-C13,1.538
C13-N14,1.459
N14-C15,1.457
C13-C16,1.528
C16-C17,1.522
C17-C18,1.530
C18-Cl19,1.802
C18-C4,1.530
C17-C6,1.545
C1-H20,1.082
C1-H21,1.080
C2-H22,1.086
C3-H23,1.093
C3-H24,1.090
C4-H25,1.097
C5-H26,1.088
C5-H27,1.091
C6-H28,1.089
C8-H29,1.092
C13-H30,1.099
N14-H31,1.010
C15-H32,1.098
C15-H33,1.087
C15-H34,1.089
C16-H35,1.089
C16-H36,1.090
C17-H37,1.093
C18-H38,1.086

angle,value (degrees)
C1-C2-C3,124.3
C2-C3-C4,112.3
C3-C4-C5,114.9
C3-C4-C18,116.6
C5-C4-C18,103.0
C4-C5-C6,105.1
C5-C6-O7,108.0
C5-C6-C17,106.1
O7-C6-C17,111.0
C6-O7-C8,115.0
O7-C8-C9,108.9
O7-C8-C13,115.0
C9-C8-C13,114.9
C8-C9-F10,110.4

## C=CC[C@H]1C[C@H]2O[C@H](C(F)(F)F)[C@H](NC)C[C@H]2[C@@H]1Cl

bond,length (Å)
C1=C2,1.332
C2-C3,1.496
C3-C4,1.522
C4-C5,1.534
C5-C6,1.533
C6-O7,1.432
O7-C8,1.410
C8-C9,1.523
C9-F10,1.332
C9-F11,1.346
C9-F12,1.334
C8-C13,1.538
C13-N14,1.458
N14-C15,1.458
C13-C16,1.527
C16-C17,1.523
C17-C18,1.520
C18-Cl19,1.787
C18-C4,1.521
C17-C6,1.541
C1-H20,1.080
C1-H21,1.082
C2-H22,1.086
C3-H23,1.093
C3-H24,1.094
C4-H25,1.095
C5-H26,1.092
C5-H27,1.087
C6-H28,1.088
C8-H29,1.092
C13-H30,1.099
N14-H31,1.010
C15-H32,1.087
C15-H33,1.089
C15-H34,1.098
C16-H35,1.088
C16-H36,1.092
C17-H37,1.092
C18-H38,1.092

angle,value (degrees)
C1-C2-C3,124.7
C2-C3-C4,112.2
C3-C4-C5,114.4
C3-C4-C18,114.4
C5-C4-C18,101.2
C4-C5-C6,106.0
C5-C6-O7,107.4
C5-C6-C17,106.2
O7-C6-C17,110.4
C6-O7-C8,115.0
O7-C8-C9,109.0
O7-C8-C13,114.8
C9-C8-C13,115.1
C8-C9-F10,110.9